Bond dissociation enthalpies, computed (isolated molecules, 298.15 K, some bonds left out, machine-learned potential, ±0.02 eV)

**COC(=O)C(N)Cc1ccccc1**

bond	radicals formed	bond dissociation enthalpy (eV)
C-H	COC(=O)C(N)Cc1cc[c]cc1 + hydrogen atom ([H])	4.896
C-H	COC(=O)C(N)Cc1[c]cccc1 + hydrogen atom ([H])	4.880
C-H	COC(=O)C(N)Cc1c[c]ccc1 + hydrogen atom ([H])	4.879
C-C	[CH2]C(N)C(=O)OC + phenyl radical ([c]1ccccc1)	4.525
N-H	COC(=O)C([NH])Cc1ccccc1 + hydrogen atom ([H])	4.389
C-H	[CH2]OC(=O)C(N)Cc1ccccc1 + hydrogen atom ([H])	4.343
C-O	methoxy radical (C[O]) + NC([C]=O)Cc1ccccc1	4.320
C-H	COC(=O)C(N)[CH]c1ccccc1 + hydrogen atom ([H])	3.914
C-C	CO[C]=O + N[CH]Cc1ccccc1	3.762
C-N	COC(=O)[CH]Cc1ccccc1 + amino radical ([NH2])	3.520
C-H	COC(=O)[C](N)Cc1ccccc1 + hydrogen atom ([H])	3.450
C-C	COC(=O)[CH]N + benzyl radical ([CH2]c1ccccc1)	2.589

**C=CC1CCN(OC)CC1**

bond	radicals formed	bond dissociation enthalpy (eV)
C-H	[CH]=CC1CCN(OC)CC1 + hydrogen atom ([H])	4.760
C-H	C=[C]C1CCN(OC)CC1 + hydrogen atom ([H])	4.628
C-H	C=CC1[CH]CN(OC)CC1 + hydrogen atom ([H])	4.337
C-C	vinyl radical ([CH]=C) + CON1CC[CH]CC1	4.286
C-H	[CH2]ON1CCC(C=C)CC1 + hydrogen atom ([H])	4.124
C-H	C=CC1C[CH]N(OC)CC1 + hydrogen atom ([H])	4.122
C-H	C=C[C]1CCN(OC)CC1 + hydrogen atom ([H])	3.593
N-O	C=CC1CC[N]CC1 + methoxy radical (C[O])	2.363
C-O	C=CC1CCN([O])CC1 + methyl radical ([CH3])	2.295

**CC(N)(O)C1CCC1**

bond	radicals formed	bond dissociation enthalpy (eV)
O-H	CC(N)([O])C1CCC1 + hydrogen atom ([H])	4.526
C-H	[CH2]C(N)(O)C1CCC1 + hydrogen atom ([H])	4.443
N-H	CC([NH])(O)C1CCC1 + hydrogen atom ([H])	4.400
C-H	CC(N)(O)C1C[CH]C1 + hydrogen atom ([H])	4.338
C-H	CC(N)(O)C1[CH]CC1 + hydrogen atom ([H])	4.306
C-H	CC(N)(O)[C]1CCC1 + hydrogen atom ([H])	4.294
C-O	C[C](N)C1CCC1 + hydroxyl radical ([OH])	4.104
C-N	C[C](O)C1CCC1 + amino radical ([NH2])	3.811
C-C	C[C](N)O + [CH]1CCC1	3.768
C-C	methyl radical ([CH3]) + N[C](O)C1CCC1	3.738